**Conformers of c1nnc2c3c(c(N[C@@H]4CCCCSC4)cc2n1)CCCCC3 (calculated, gas phase, atoms numbered as in the SMILES, hydrogens last, ±0.4 kJ/mol)**

{"conformer": "1", "shape": "C6-C7-N8-C9 168°; C7-N8-C9-C10 -69°", "relative_energy_kj_per_mol": 0.00}
{"conformer": "2", "shape": "C6-C7-N8-C9 -170°; C7-N8-C9-C10 -165°", "relative_energy_kj_per_mol": 10.87}
{"conformer": "3", "shape": "C6-C7-N8-C9 166°; C7-N8-C9-C10 -69°", "relative_energy_kj_per_mol": 11.43}
{"conformer": "4", "shape": "C6-C7-N8-C9 172°; C7-N8-C9-C10 -72°", "relative_energy_kj_per_mol": 12.75}
{"conformer": "5", "shape": "C6-C7-N8-C9 171°; C7-N8-C9-C10 -68°", "relative_energy_kj_per_mol": 13.05}